# Computed geometry (gas phase, Å, at the energy minimum)

## O=C1[C@@H](B(O)O)CC[C@@H]1c1ccco1, C9H11BO4

25
C9H11BO4
H -3.1499 0.4751 1.0031
C 0.1318 2.0661 -0.5885
C 1.4434 -3.3034 -0.8940
C 1.7906 -2.3341 1.0792
C -1.1938 1.3166 -0.4161
H 1.1746 0.4793 -1.6272
C 1.9603 -3.5455 0.3328
H -1.5267 0.9497 -1.3982
O -2.5394 3.4156 0.0199
H -3.3343 3.7687 0.4268
C -0.8219 0.0609 0.3393
O -3.3922 1.4076 0.9060
H 0.1413 2.6998 -1.4714
C 1.1847 0.9534 -0.6445
H 2.0723 -2.1464 2.0999
H 0.3106 2.7101 0.2746
H 2.4045 -4.4661 0.6661
H 0.9874 0.2799 1.4015
C 1.1859 -1.4525 0.2451
H 2.1956 1.3033 -0.4476
O 0.9651 -2.0311 -0.9703
C 0.7066 -0.0619 0.4001
H 1.3432 -3.8957 -1.7842
B -2.4390 2.0717 0.2094
O -1.6009 -0.7208 0.8383

Rotational constants (GHz): 1.770, 0.372, 0.336

## CNC1(/C=C/c2ccc(NO)cc2)CCCCC1, C15H22N2O

40
C15H22N2O
H 1.4333 1.6682 -1.9497
H 2.6796 -3.8024 4.8107
H 2.3875 -6.1612 3.9949
H -2.2233 3.3141 -1.9301
C -0.1360 -0.8837 0.2230
C 1.5150 -1.2559 2.0942
C -0.5061 1.2410 -1.1255
C -1.2495 3.6382 -1.5570
C 2.1333 -2.0972 3.0000
C 1.7999 -3.4539 3.0472
H -1.5970 -0.2067 -2.0380
H 0.2170 2.9879 -0.1298
C 0.5439 -1.7359 1.2051
C 0.4490 1.3733 -2.3257
H 1.7821 -0.2083 2.0900
H 1.0149 0.8564 0.4149
H 2.8809 -1.7052 3.6783
O 1.7966 -5.4578 4.2730
C -0.2746 3.7506 -2.7235
H -0.9609 2.0277 -3.8041
C 0.2170 -3.0897 1.2793
C -2.8753 0.6391 -0.6916
H -2.6094 0.2411 0.2933
H 0.5585 -4.9916 2.2276
H -1.4194 2.5658 0.3233
C 0.1749 0.3801 -0.0830
H -3.3015 1.6321 -0.5501
N -1.7666 0.7043 -1.6332
H 0.5712 0.3859 -2.7794
C -0.0320 2.3864 -3.3591
H 0.7056 2.4663 -4.1596
H -0.5393 -3.4847 0.6128
C 0.8336 -3.9497 2.1831
C -0.7399 2.6373 -0.5273
H -0.9672 -1.3564 -0.2914
H -1.3889 4.6110 -1.0824
N 2.5239 -4.2835 3.9341
H 0.6754 4.1543 -2.3578
H -3.6541 0.0096 -1.1180
H -0.6519 4.4528 -3.4683

Rotational constants (GHz): 1.296, 0.142, 0.137

## OB(O)c1[nH]ncc1C(F)(F)F, C4H4BF3N2O2

16
C4H4BF3N2O2
O 0.2458 2.7528 -0.8057
F 1.7934 -1.6287 1.0759
H -1.8519 1.9006 0.3501
H 1.9367 0.1232 -1.3810
C -0.3137 -0.8349 0.4066
C 0.7739 -1.8211 0.2277
F 1.3152 -1.7601 -1.0130
H 0.8495 3.3005 -1.3121
F 0.3436 -3.0687 0.4040
N -2.2538 0.0617 1.1157
N -1.5107 0.9621 0.4662
B 0.6342 1.4484 -0.7744
C -0.3261 0.4963 0.0066
H -1.8841 -1.9516 1.5459
O 1.7709 1.0678 -1.4002
C -1.5229 -1.0482 1.0878

Rotational constants (GHz): 1.280, 0.835, 0.555